Computed conformers (gas phase, atoms numbered as in the SMILES, hydrogens last, ±0.1 kcal/mol):

CC(=O)OCNS(=O)(=O)C[N+](=O)[O-]

conformer	shape	relative energy (kcal/mol)
1	C1-C2-O4-C5 180°; C2-O4-C5-N6 66°; O4-C5-N6-S7 87°; C5-N6-S7-O8 -147°; N6-S7-C10-N11 -74°	0.00
2	C1-C2-O4-C5 179°; C2-O4-C5-N6 -174°; O4-C5-N6-S7 -73°; C5-N6-S7-O8 -169°; N6-S7-C10-N11 70°	0.55
3	C1-C2-O4-C5 177°; C2-O4-C5-N6 -67°; O4-C5-N6-S7 -67°; C5-N6-S7-O8 104°; N6-S7-C10-N11 -72°	0.95
4	C1-C2-O4-C5 -178°; C2-O4-C5-N6 -66°; O4-C5-N6-S7 -119°; C5-N6-S7-O8 -153°; N6-S7-C10-N11 -77°	1.26

C=C[C@H](C[C@H](C=C)C1CC1)c1ccc(C#N)cc1

conformer	shape	relative energy (kcal/mol)
1	C1-C2-C3-C4 -115°; C2-C3-C4-C5 179°; C3-C4-C5-C6 -63°; C4-C5-C6-C7 120°; C4-C5-C8-C9 -155°	0.00
2	C1-C2-C3-C4 2°; C2-C3-C4-C5 176°; C3-C4-C5-C6 -62°; C4-C5-C6-C7 129°; C4-C5-C8-C9 160°	0.94
3	C1-C2-C3-C4 -115°; C2-C3-C4-C5 -178°; C3-C4-C5-C6 -61°; C4-C5-C6-C7 -121°; C4-C5-C8-C9 -153°	1.48
4	C1-C2-C3-C4 -124°; C2-C3-C4-C5 69°; C3-C4-C5-C6 -173°; C4-C5-C6-C7 117°; C4-C5-C8-C9 -96°	1.52
5	C1-C2-C3-C4 -117°; C2-C3-C4-C5 177°; C3-C4-C5-C6 -66°; C4-C5-C6-C7 -22°; C4-C5-C8-C9 76°	2.41

CS(=O)(=O)COCOCC(F)F

conformer	shape	relative energy (kcal/mol)
1	C1-S2-C5-O6 59°; S2-C5-O6-C7 90°; C5-O6-C7-O8 67°; O6-C7-O8-C9 70°; C7-O8-C9-C10 95°	0.00
2	C1-S2-C5-O6 96°; S2-C5-O6-C7 -86°; C5-O6-C7-O8 72°; O6-C7-O8-C9 69°; C7-O8-C9-C10 97°	0.61
3	C1-S2-C5-O6 -59°; S2-C5-O6-C7 -123°; C5-O6-C7-O8 61°; O6-C7-O8-C9 72°; C7-O8-C9-C10 94°	0.76
4	C1-S2-C5-O6 -60°; S2-C5-O6-C7 -80°; C5-O6-C7-O8 -147°; O6-C7-O8-C9 84°; C7-O8-C9-C10 -69°	0.93
5	C1-S2-C5-O6 61°; S2-C5-O6-C7 82°; C5-O6-C7-O8 151°; O6-C7-O8-C9 70°; C7-O8-C9-C10 168°	1.51